## Electron affinities of radicals, calculated (gas phase, 298.15 K, from a machine-learned potential, ±0.5 kcal/mol)

| radical | anion | electron affinity (kcal/mol) |
| --- | --- | --- |
| C=C([CH]C#N)COC=Cc1ccc([N+](=O)[O-])cc1 | C=C([CH-]C#N)COC=Cc1ccc([N+](=O)[O-])cc1 | 56.4 |
| C=C(CC)COC=C[S] | C=C(CC)COC=C[S-] | 45.3 |
| C=C(CC[O])COC=CC#N | C=C(CC[O-])COC=CC#N | 60.7 |